Bonds broken and formed, calculated (gas phase, 298.15 K, bond dissociation enthalpies in kJ/mol, ±2 kJ/mol)

C=Cc1cc(OC(C)=O)no1 + chlorine (ClCl) → C=Cc1cc(OC(=O)CCl)no1 + hydrogen chloride (Cl); broken C-H in C=Cc1cc(OC(C)=O)no1 412, Cl-Cl in chlorine (ClCl) 242; formed C-Cl in C=Cc1cc(OC(=O)CCl)no1 316, H-Cl in hydrogen chloride (Cl) 431; ΔH 654 - 747 = -93 kJ/mol

NC(=O)N1CC(c2ccccc2)CC1=O + hydrogen chloride (Cl) → NC(=O)N1CC(Cl)CC1=O + benzene (c1ccccc1); broken C-C in NC(=O)N1CC(c2ccccc2)CC1=O 420, Cl-H in hydrogen chloride (Cl) 431; formed C-Cl in NC(=O)N1CC(Cl)CC1=O 342, C-H in benzene (c1ccccc1) 471; ΔH 851 - 813 = 38 kJ/mol